# Reaction enthalpies from bond strengths, calculated (gas phase, 298.15 K, bond dissociation enthalpies in kcal/mol, ±0.5 kcal/mol)

Cc1ncccc1C(C)C + CCl (chloromethane) -> CC (ethane) + CC(C)c1cccnc1Cl; broken C-C in Cc1ncccc1C(C)C 97.4, C-Cl in CCl (chloromethane) 83.6; formed C-C in CC (ethane) 90.0, C-Cl in CC(C)c1cccnc1Cl 91.4; ΔH 181.0 - 181.4 = -0.4 kcal/mol